Reaction energies, computed (gas phase, 298.15 K, machine-learned potential, ±3 kJ/mol):

reaction: ΔH (kJ/mol), ΔG (kJ/mol), log10 K
CN(C)CNC(=O)OCC(C)(C)C + ClCl ⇌ CN(C)C(Cl)NC(=O)OCC(C)(C)C + Cl: -140.9, -138.9, 24.3
CN(C)CNC(=O)OCC(C)(C)C + ClCl ⇌ CN(C)CNC(=O)OCC(C)(C)CCl + Cl: -121.3, -117.4, 20.6
CN(C)CNC(=O)OCC(C)(C)C + O ⇌ CC(C)(C)COC(=O)O + CN(C)CN: 33.4, 26.0, -4.6
CN(C)CNC(=O)OCC(C)(C)C + O ⇌ CC(C)(C)CO + CN(C)CNC(=O)O: 17.3, 8.4, -1.5